Distorted molecules: computed positions (Å) and forces (eV/Å, ±0.009); atoms in the order of the SMILES, hydrogens last

**C[Si](C)(C)C(=O)CCC(=O)c1cccs1**

Energy above the relaxed shape: 5.18 eV

C1: at (-1.85, 0.24, -2.74); force (4.98, -4.05, 1.76)
Si2: at (-0.70, 1.57, -2.03); force (-2.77, 1.40, 0.77)
C3: at (-0.13, 2.72, -3.32); force (3.57, 0.17, -0.24)
C4: at (-1.57, 2.60, -0.64); force (-1.06, -3.71, 0.75)
C5: at (0.74, 0.94, -1.10); force (7.95, -1.11, 2.89)
O6: at (1.74, 1.65, -0.55); force (-5.28, -2.47, -2.50)
C7: at (1.16, -0.73, -1.09); force (4.10, 5.83, 0.99)
C8: at (1.47, -1.11, 0.31); force (-3.85, -7.72, -5.17)
C9: at (0.29, -1.04, 1.05); force (-0.36, -1.74, 6.80)
O10: at (-0.73, -0.66, 0.64); force (-3.89, 1.69, -2.28)
C11: at (0.29, -1.53, 2.53); force (0.26, 0.02, -2.71)
C12: at (1.37, -2.18, 3.14); force (-2.96, 1.03, 0.60)
C13: at (0.93, -2.55, 4.41); force (-0.11, -0.11, 2.25)
C14: at (-0.47, -2.16, 4.70); force (7.07, -3.98, 3.94)
S15: at (-1.19, -1.57, 3.48); force (-1.32, 2.95, -5.53)
H16: at (-2.16, -0.49, -1.97); force (-0.12, 0.72, 0.28)
H17: at (-1.30, -0.57, -3.40); force (-1.08, 2.20, 0.49)
H18: at (-2.66, 0.67, -3.11); force (-3.26, 1.53, -2.12)
H19: at (-0.85, 3.28, -3.88); force (-0.56, -0.04, -0.34)
H20: at (0.53, 3.55, -2.76); force (-1.04, -1.90, -1.39)
H21: at (0.54, 2.06, -4.06); force (-1.25, 1.88, 1.41)
H22: at (-0.92, 3.22, -0.07); force (0.49, 0.78, 0.22)
H23: at (-2.49, 3.02, -0.94); force (-0.62, 1.27, -0.74)
H24: at (-2.05, 1.84, 0.12); force (1.33, 0.89, -1.05)
H25: at (0.49, -1.15, -1.67); force (-3.55, -2.97, -2.10)
H26: at (2.14, -0.74, -1.61); force (-0.60, 0.23, -0.13)
H27: at (2.23, -0.69, 0.63); force (6.91, 4.69, 3.28)
H28: at (1.85, -2.26, 0.32); force (-1.05, 2.18, -0.03)
H29: at (2.31, -2.30, 2.68); force (0.66, -0.14, -0.10)
H30: at (1.71, -2.97, 5.12); force (-1.70, 0.43, -0.54)
H31: at (-0.82, -2.38, 5.68); force (-0.88, 0.01, 0.55)

Bond to hydrogen, length, relaxed length, force on H away from its neighbour:
C1–H16 1.11 1.08 -0.25
C1–H17 1.18 1.09 -2.29
C1–H18 0.99 1.10 4.13
C3–H19 1.07 1.09 0.53
C3–H20 1.20 1.10 -2.54
C3–H21 1.20 1.09 -2.61
C4–H22 1.06 1.09 0.87
C4–H23 1.05 1.09 1.26
C4–H24 1.18 1.09 -1.79
C7–H25 0.98 1.08 4.94
C7–H26 1.11 1.09 -0.47
C8–H27 0.93 1.09 8.94
C8–H28 1.21 1.09 -2.40
C12–H29 1.05 1.08 0.65
C13–H30 1.14 1.07 -1.66
C14–H31 1.06 1.07 0.79

**N#Cc1ccc(-c2ccc(F)cc2)s1**

Energy above the relaxed shape: 5.31 eV

N1: at (5.50, 0.47, -1.58); force (12.56, 0.68, -6.76)
C2: at (4.57, 0.41, -1.07); force (-15.65, -0.47, 8.27)
C3: at (3.15, 0.39, -0.42); force (4.22, -0.71, -4.90)
C4: at (2.82, 0.52, 0.86); force (12.84, 2.81, 1.26)
C5: at (1.62, 0.30, 1.07); force (-13.32, 1.08, 6.67)
C6: at (0.81, 0.29, -0.01); force (-1.89, -2.50, -2.89)
C7: at (-0.65, -0.02, -0.13); force (-0.31, 2.70, 3.97)
C8: at (-1.16, -1.00, -0.93); force (0.12, -1.06, -2.89)
C9: at (-2.49, -1.34, -1.04); force (-2.35, 2.45, -0.65)
C10: at (-3.41, -0.43, -0.21); force (3.30, -7.77, -6.46)
F11: at (-4.62, -0.74, -0.25); force (-4.91, -0.68, -0.51)
C12: at (-2.97, 0.30, 0.69); force (9.59, 2.68, 0.96)
C13: at (-1.56, 0.66, 0.78); force (-0.12, -2.67, -2.02)
S14: at (1.81, 0.05, -1.48); force (0.10, 0.91, 1.99)
H15: at (3.65, 0.92, 1.58); force (-1.85, -1.23, -1.17)
H16: at (1.00, 0.56, 2.16); force (2.15, -1.11, -3.05)
H17: at (-0.46, -1.37, -1.71); force (-0.39, -0.37, 0.65)
H18: at (-2.95, -1.89, -1.97); force (1.10, 0.87, 2.37)
H19: at (-3.55, 0.76, 1.25); force (-5.25, 3.96, 5.13)
H20: at (-1.20, 1.29, 1.57); force (0.05, 0.45, 0.04)

Bond to hydrogen, length, relaxed length, force on H away from its neighbour:
C4–H15 1.17 1.09 -2.45
C5–H16 1.28 1.08 -3.86
C8–H17 1.11 1.08 -0.58
C9–H18 1.17 1.08 -2.72
C12–H19 0.93 1.09 8.34
C13–H20 1.07 1.07 0.31

**C[Si](C)(C)/C=C/C=C/c1ccc(C#N)cc1**

Energy above the relaxed shape: 0.35 eV

C1: at (1.33, -4.17, -2.20); force (0.02, 0.04, 0.03)
Si2: at (-0.19, -3.10, -2.09); force (-0.06, -0.04, 0.08)
C3: at (-1.44, -3.85, -0.92); force (0.00, 0.00, 0.01)
C4: at (-0.95, -2.92, -3.79); force (-0.01, 0.03, -0.01)
C5: at (0.30, -1.41, -1.47); force (1.49, -0.49, -2.41)
C6: at (-0.12, -0.78, -0.41); force (-4.21, -2.08, 4.14)
C7: at (0.19, 0.48, 0.12); force (0.99, 1.46, -0.23)
C8: at (-0.33, 1.04, 1.23); force (-0.07, -0.21, -0.04)
C9: at (0.00, 2.35, 1.78); force (0.02, -0.01, -0.02)
C10: at (-0.57, 2.73, 3.00); force (0.02, -0.01, -0.03)
C11: at (-0.29, 3.96, 3.58); force (-0.02, 0.00, 0.02)
C12: at (0.56, 4.85, 2.93); force (0.01, -0.01, -0.04)
C13: at (0.86, 6.12, 3.51); force (0.02, 0.10, 0.05)
N14: at (1.09, 7.15, 3.98); force (-0.02, -0.09, -0.04)
C15: at (1.14, 4.49, 1.70); force (0.00, 0.02, 0.02)
C16: at (0.86, 3.25, 1.14); force (-0.02, -0.01, 0.01)
H17: at (1.78, -4.31, -1.22); force (-0.01, 0.00, -0.02)
H18: at (2.08, -3.73, -2.85); force (0.01, 0.00, -0.01)
H19: at (1.08, -5.16, -2.60); force (-0.01, 0.00, 0.00)
H20: at (-1.74, -4.83, -1.26); force (0.01, 0.00, -0.01)
H21: at (-2.33, -3.23, -0.84); force (0.00, 0.00, 0.00)
H22: at (-1.02, -3.96, 0.08); force (0.00, 0.00, 0.00)
H23: at (-1.85, -2.30, -3.76); force (0.01, -0.01, 0.00)
H24: at (-0.24, -2.45, -4.48); force (0.00, 0.00, 0.00)
H25: at (-1.22, -3.89, -4.20); force (0.01, 0.01, 0.02)
H26: at (1.03, -0.83, -2.03); force (0.16, -0.18, -0.35)
H27: at (-0.93, -1.36, 0.25); force (1.58, 1.17, -1.26)
H28: at (0.93, 1.01, -0.47); force (0.10, 0.34, 0.11)
H29: at (-1.06, 0.46, 1.80); force (-0.01, -0.03, -0.01)
H30: at (-1.24, 2.04, 3.51); force (0.00, 0.00, 0.00)
H31: at (-0.74, 4.24, 4.52); force (0.00, 0.00, 0.00)
H32: at (1.80, 5.18, 1.20); force (0.00, -0.01, 0.01)
H33: at (1.31, 3.00, 0.19); force (0.01, -0.01, -0.01)

Bond to hydrogen, length, relaxed length, force on H away from its neighbour:
C1–H17 1.09 1.09 -0.02
C1–H18 1.09 1.09 0.01
C1–H19 1.10 1.10 0.00
C3–H20 1.08 1.08 0.00
C3–H21 1.09 1.09 0.00
C3–H22 1.09 1.09 0.00
C4–H23 1.09 1.09 -0.01
C4–H24 1.10 1.10 0.00
C4–H25 1.09 1.09 -0.02
C5–H26 1.09 1.09 0.19
C6–H27 1.20 1.08 -2.33
C7–H28 1.08 1.08 0.17
C8–H29 1.09 1.09 0.02
C10–H30 1.09 1.09 0.00
C11–H31 1.08 1.08 0.00
C15–H32 1.08 1.08 -0.01
C16–H33 1.08 1.08 0.02